## Isomers, calculated (gas phase, 298.15 K)

### C11H12N2O2 (±1 kJ/mol)

isomer	ΔH relative to the lowest isomer listed (kJ/mol)
N/C=C(/c1ccc([N+](=O)[O-])cc1)C1CC1	0
N/C=C(\c1ccc([N+](=O)[O-])cc1)C1CC1	7

### C10H10N4 (±1 kJ/mol)

isomer	ΔH relative to the lowest isomer listed (kJ/mol)
N#C[C@@]12NCC[C@H]1Cc1nnccc12	50
N#C[C@@]12NCC[C@@H]1Cc1nnccc12	0

### C11H17N (±2 kJ/mol)

isomer	ΔH relative to the lowest isomer listed (kJ/mol)
CCCNCCc1ccccc1	53
Cc1cccc(CCN(C)C)c1	70
CC(C)CNCc1ccccc1	50
CC(C)CCc1cccc(N)c1	0
CC[C@@H](c1ccccc1)N(C)C	75
CCCCc1cccc(CN)c1	29

### C10H13N3O2 (±3 kJ/mol)

isomer	ΔH relative to the lowest isomer listed (kJ/mol)
Nc1ccc(CNC(=O)[C@@H](N)C=O)cc1	76
NC(=O)CNC(=O)[C@@H](N)c1ccccc1	0
Nc1ccc([C@@H](N)C(=O)NCC=O)cc1	83
CC(=O)CNC(=O)[C@@H](N)c1ccncc1	81
O=[N+]([O-])N1CCN(c2ccccc2)CC1	453
N[C@@H](C(=O)NC[C@H]1CO1)c1ccncc1	206

### C7H9ClO3 (±2 kJ/mol)

isomer	ΔH relative to the lowest isomer listed (kJ/mol)
CC(=O)C(=O)CCC(=O)CCl	109
O=C(O)[C@@H]1C[C@@H](Cl)CCC1=O	0

### C10H10O2S (±2 kJ/mol)

isomer	ΔH relative to the lowest isomer listed (kJ/mol)
O=C(O)c1cccc(/C=C/CS)c1	0
CC(=O)c1cccc(C(=O)CS)c1	21
C=CCOC(=O)c1cccc(S)c1	59
C=Cc1cccc(C(=O)OCS)c1	45